# Computed reaction enthalpies from bond strengths (gas phase, 298.15 K, bond dissociation enthalpies in kJ/mol, ±2 kJ/mol)

COC(=O)c1c[nH]c(N)n1 + S (hydrogen sulfide) -> COC(=O)c1c[nH]c(S)n1 + N (ammonia); broken C-N in COC(=O)c1c[nH]c(N)n1 463.0, S-H in S (hydrogen sulfide) 380.5; formed C-S in COC(=O)c1c[nH]c(S)n1 383.8, N-H in N (ammonia) 448.6; ΔH 843.5 - 832.4 = 11.1 kJ/mol